**Computed deprotonation enthalpies (isolated molecules, 298.15 K, ±2 kJ/mol)**

COCCC(CCc1ccccc1)OC(C)=O

ion formed	atom	deprotonation enthalpy (kJ/mol)
[CH2-]C(=O)OC(CCOC)CCc1ccccc1	C	1529.4

CC(=O)Oc1cccc(NCC(N)=O)c1

ion formed	atom	deprotonation enthalpy (kJ/mol)
CC(=O)Oc1cccc(NCC([NH-])=O)c1	N	1454.7
CC(=O)Oc1cccc([N-]CC(N)=O)c1	N	1458.2
[CH2-]C(=O)Oc1cccc(NCC(N)=O)c1	C	1498.2
CC(=O)Oc1cccc(N[CH-]C(N)=O)c1	C	1519.2

CC(=O)CC(C)=NO

ion formed	atom	deprotonation enthalpy (kJ/mol)
CC(=O)[CH-]C(C)=NO	C	1467.7
CC(=O)CC(C)=N[O-]	O	1481.4
[CH2-]C(=O)CC(C)=NO	C	1514.5

COC(=O)c1cc(Cl)[nH]n1

ion formed	atom	deprotonation enthalpy (kJ/mol)
COC(=O)c1cc(Cl)[n-]n1	N	1393.9

C#CC(C)CC(C)(C)C

ion formed	atom	deprotonation enthalpy (kJ/mol)
[C-]#CC(C)CC(C)(C)C	C	1579.0

NC(=O)C1CCOCC1

ion formed	atom	deprotonation enthalpy (kJ/mol)
[NH-]C(=O)C1CCOCC1	N	1489.2
NC(=O)[C-]1CCOCC1	C	1553.6